Reaction enthalpies from bond strengths, calculated (gas phase, 298.15 K, bond dissociation enthalpies in kcal/mol, ±0.5 kcal/mol)

CC1([Si](C)(C)C)CC1 + CCl → C[Si](C)(C)C + CC1(Cl)CC1
Broken: Si-C in CC1([Si](C)(C)C)CC1 96.5, C-Cl in CCl 83.6
Formed: Si-C in C[Si](C)(C)C 93.0, C-Cl in CC1(Cl)CC1 91.2
ΔH = 180.1 - 184.2 = -4.1 kcal/mol